Proton affinities, calculated (isolated molecules, 298.15 K, machine-learned potential, ±0.5 kcal/mol):

COC(=O)COCC(=O)O:

| ion formed | atom | proton affinity (kcal/mol) |
| --- | --- | --- |
| COC(=[OH+])COCC(=O)O | O | 212.7 |
| COC(=O)C[OH+]CC(=O)O | O | 196.1 |

COC(=O)COCC(=O)OC:

| ion formed | atom | proton affinity (kcal/mol) |
| --- | --- | --- |
| COC(=O)COCC(=[OH+])OC | O | 216.5 |
| COC(=O)C[OH+]CC(=O)OC | O | 199.7 |

COC(=O)COCC(C)(C)C:

| ion formed | atom | proton affinity (kcal/mol) |
| --- | --- | --- |
| COC(=[OH+])COCC(C)(C)C | O | 205.4 |
| COC(=O)C[OH+]CC(C)(C)C | O | 203.6 |
| C[OH+]C(=O)COCC(C)(C)C | O | 187.6 |